## Computed effects of one substituent (gas phase, 298.15 K, from a machine-learned potential, ±0.02 eV)

### Bond dissociation enthalpy

substituent	molecule	product	bond dissociation enthalpy (eV)
cyclopropyl	CC(C)(C)c1cc(C2CC2)no1	CC(C)(C)c1[c]c(C2CC2)no1 + [H]	5.204
hydroxymethyl	CC(C)(C)c1cc(CO)no1	CC(C)(C)c1[c]c(CO)no1 + [H]	5.209
phenyl	CC(C)(C)c1cc(-c2ccccc2)no1	CC(C)(C)c1[c]c(-c2ccccc2)no1 + [H]	5.218
isopropyl	CC(C)c1cc(C(C)(C)C)on1	CC(C)c1[c]c(C(C)(C)C)on1 + [H]	5.221
vinyl	C=Cc1cc(C(C)(C)C)on1	C=Cc1[c]c(C(C)(C)C)on1 + [H]	5.232
2-hydroxyethyl	CC(C)(C)c1cc(CCO)no1	CC(C)(C)c1[c]c(CCO)no1 + [H]	5.247
H	CC(C)(C)c1ccno1	CC(C)(C)c1[c]cno1 + [H]	5.251
propynyl	CC#Cc1cc(C(C)(C)C)on1	CC#Cc1[c]c(C(C)(C)C)on1 + [H]	5.271
ethynyl	C#Cc1cc(C(C)(C)C)on1	C#Cc1[c]c(C(C)(C)C)on1 + [H]	5.281
chloro	CC(C)(C)c1cc(Cl)no1	CC(C)(C)c1[c]c(Cl)no1 + [H]	5.303
acetyl	CC(=O)c1cc(C(C)(C)C)on1	CC(=O)c1[c]c(C(C)(C)C)on1 + [H]	5.311
carbamoyl	CC(C)(C)c1cc(C(N)=O)no1	CC(C)(C)c1[c]c(C(N)=O)no1 + [H]	5.323

### Proton affinity

substituent	molecule	product	proton affinity (eV)
trifluoromethyl	CC(C)c1cnc(C(F)(F)F)cn1	CC(C)c1cnc(C(F)(F)F)c[nH+]1	9.037
fluoro	CC(C)c1cnc(F)cn1	CC(C)c1cnc(F)c[nH+]1	9.109
chloro	CC(C)c1cnc(Cl)cn1	CC(C)c1cnc(Cl)c[nH+]1	9.169
formyl	CC(C)c1cnc(C=O)cn1	CC(C)c1cnc(C=O)c[nH+]1	9.178
H	CC(C)c1cnccn1	CC(C)c1cncc[nH+]1	9.381
mercapto	CC(C)c1cnc(S)cn1	CC(C)c1cnc(S)c[nH+]1	9.406
hydroxy	CC(C)c1cnc(O)cn1	CC(C)c1cnc(O)c[nH+]1	9.415
vinyl	C=Cc1cnc(C(C)C)cn1	C=Cc1c[nH+]c(C(C)C)cn1	9.524
phenyl	CC(C)c1cnc(-c2ccccc2)cn1	CC(C)c1cnc(-c2ccccc2)c[nH+]1	9.601
tert-butyl	CC(C)c1cnc(C(C)(C)C)cn1	CC(C)c1cnc(C(C)(C)C)c[nH+]1	9.651
benzyl	CC(C)c1cnc(Cc2ccccc2)cn1	CC(C)c1cnc(Cc2ccccc2)c[nH+]1	9.684
dimethylamino	CC(C)c1cnc(N(C)C)cn1	CC(C)c1cnc(N(C)C)c[nH+]1	9.889

substituent	molecule	product	proton affinity (eV)
cyano	C=CCNC(=O)OCC#N	C=CCNC(=[OH+])OCC#N	8.726
trifluoromethyl	C=CCNC(=O)OCC(F)(F)F	C=CCNC(=[OH+])OCC(F)(F)F	8.830
bromo	C=CCNC(=O)OCBr	C=CCNC(=[OH+])OCBr	8.961
mercapto	C=CCNC(=O)OCS	C=CCNC(=[OH+])OCS	9.047
methylsulfonyl	C=CCNC(=O)OCS(C)(=O)=O	C=CCNC(=[OH+])OCS(C)(=O)=O	9.078
formyl	C=CCNC(=O)OCC=O	C=CCNC(=[OH+])OCC=O	9.090
H	C=CCNC(=O)OC	C=CCNC(=[OH+])OC	9.126
vinyl	C=CCNC(=O)OCC=C	C=CCNC(=[OH+])OCC=C	9.217
methoxycarbonyl	C=CCNC(=O)OCC(=O)OC	C=CCNC(=[OH+])OCC(=O)OC	9.334
benzyl	C=CCNC(=O)OCCc1ccccc1	C=CCNC(=[OH+])OCCc1ccccc1	9.388
amino	C=CCNC(=O)OCN	C=CCNC(=[OH+])OCN	9.416
acetamido	C=CCNC(=O)OCNC(C)=O	C=CCNC(=[OH+])OCNC(C)=O	9.676